Computed vibrations (isolated molecules, harmonic)

**C#CNC(=O)C[P@@](C)[C@@]1(O)c2cnccc2C[C@@]1(N)C(F)F, C14H16F2N3O2P**

Vibrational wavenumbers, cm⁻¹: 28, 57, 62, 75, 79, 104, 116, 121, 133, 165, 176, 198, 206, 228, 232, 239, 247, 284, 297, 305, 307, 344, 360, 391, 395, 408, 426, 445, 501, 522, 539, 548, 550, 559, 581, 582, 631, 641, 655, 689, 695, 704, 750, 770, 784, 818, 831, 847, 864, 885, 895, 908, 918, 940, 944, 970, 999, 1045, 1048, 1057, 1113, 1121, 1127, 1145, 1162, 1187, 1196, 1214, 1222, 1242, 1255, 1282, 1303, 1334, 1341, 1354, 1366, 1399, 1412, 1446, 1449, 1451, 1466, 1470, 1474, 1483, 1515, 1618, 1644, 1671, 1731, 2215, 3038, 3048, 3078, 3079, 3122, 3125, 3136, 3148, 3172, 3174, 3197, 3467, 3498, 3578, 3590, 3636
Zero-point energy: 763.2 kJ/mol
Entropy at 298.15 K (vibrations below 60 cm^-1 counted as 60): 629.6 J/(mol K)
Rotational constants (GHz): 0.359, 0.227, 0.165

**C#CNC(=O)c1cc(O)cc(NC(=O)C/C=N/O)c1, C12H11N3O4**

Vibrational wavenumbers, cm⁻¹: 18, 26, 38, 58, 66, 84, 100, 109, 146, 168, 178, 237, 255, 260, 271, 319, 362, 370, 385, 403, 414, 423, 463, 499, 521, 526, 535, 557, 566, 591, 614, 628, 667, 684, 689, 704, 762, 772, 876, 885, 889, 898, 917, 952, 987, 1014, 1018, 1041, 1090, 1108, 1158, 1191, 1202, 1220, 1277, 1282, 1296, 1313, 1317, 1358, 1399, 1440, 1447, 1472, 1475, 1532, 1592, 1652, 1672, 1694, 1756, 1760, 2213, 3072, 3132, 3149, 3192, 3223, 3224, 3471, 3586, 3589, 3836, 3838
Zero-point energy: 581.2 kJ/mol
Entropy at 298.15 K (vibrations below 60 cm^-1 counted as 60): 586.1 J/(mol K)
Rotational constants (GHz): 0.576, 0.192, 0.153

**C#CNC(=O)c1cc(S)c(N(C)C)cc1C(N)=O, C12H13N3O2S**

Vibrational wavenumbers, cm⁻¹: 36, 49, 56, 81, 90, 103, 120, 155, 186, 188, 222, 239, 243, 249, 295, 306, 325, 341, 363, 379, 394, 419, 432, 445, 464, 495, 515, 539, 545, 592, 619, 665, 670, 700, 715, 722, 744, 769, 807, 862, 907, 917, 941, 944, 1012, 1057, 1076, 1108, 1123, 1142, 1179, 1186, 1197, 1224, 1282, 1295, 1313, 1347, 1376, 1415, 1445, 1472, 1492, 1505, 1509, 1526, 1533, 1578, 1581, 1625, 1632, 1727, 1750, 2216, 2673, 2971, 2987, 3086, 3090, 3135, 3143, 3201, 3202, 3400, 3476, 3598, 3738
Zero-point energy: 618.9 kJ/mol
Entropy at 298.15 K (vibrations below 60 cm^-1 counted as 60): 573.1 J/(mol K)
Rotational constants (GHz): 0.627, 0.240, 0.184

**C#CNC(=O)c1ccc(C(C)=O)c(SCNO)c1, C12H12N2O3S**

Vibrational wavenumbers, cm⁻¹: 30, 44, 66, 78, 96, 103, 130, 147, 161, 167, 175, 205, 220, 248, 264, 318, 375, 381, 388, 400, 414, 430, 448, 484, 511, 520, 543, 546, 573, 596, 640, 683, 686, 694, 738, 769, 803, 848, 866, 914, 926, 960, 983, 996, 1030, 1037, 1041, 1063, 1087, 1125, 1156, 1172, 1257, 1276, 1282, 1298, 1314, 1318, 1394, 1402, 1412, 1452, 1475, 1484, 1500, 1528, 1531, 1597, 1644, 1739, 1769, 2220, 3031, 3046, 3102, 3127, 3165, 3182, 3194, 3216, 3474, 3494, 3645, 3646
Zero-point energy: 589.1 kJ/mol
Entropy at 298.15 K (vibrations below 60 cm^-1 counted as 60): 571.8 J/(mol K)
Rotational constants (GHz): 0.836, 0.195, 0.168

**C#CNC(=O)n1nc(C#N)c(OC)n1, C7H5N5O2**

Vibrational wavenumbers, cm⁻¹: 48, 70, 84, 100, 118, 131, 170, 173, 202, 255, 353, 359, 414, 420, 424, 458, 505, 520, 557, 593, 641, 676, 693, 733, 748, 782, 894, 993, 1050, 1061, 1187, 1204, 1219, 1268, 1318, 1335, 1406, 1466, 1499, 1507, 1532, 1540, 1615, 1857, 2230, 2299, 3062, 3144, 3191, 3472, 3594
Zero-point energy: 330.0 kJ/mol
Entropy at 298.15 K (vibrations below 60 cm^-1 counted as 60): 479.6 J/(mol K)
Rotational constants (GHz): 1.306, 0.402, 0.308

**C#CN[C@@H](C)[C@@]1(OC(F)(F)F)CCC(F)(F)S1, C9H10F5NOS**

Vibrational wavenumbers, cm⁻¹: 35, 47, 66, 73, 80, 122, 139, 162, 187, 204, 255, 267, 276, 306, 328, 374, 396, 400, 421, 434, 449, 465, 485, 498, 533, 567, 588, 610, 631, 674, 682, 685, 692, 743, 806, 858, 904, 965, 989, 1019, 1026, 1054, 1090, 1105, 1129, 1146, 1163, 1193, 1208, 1219, 1232, 1254, 1275, 1289, 1336, 1364, 1372, 1378, 1419, 1470, 1481, 1490, 1503, 1508, 2197, 3048, 3076, 3085, 3088, 3128, 3139, 3145, 3152, 3471, 3550
Zero-point energy: 497.6 kJ/mol
Entropy at 298.15 K (vibrations below 60 cm^-1 counted as 60): 546.3 J/(mol K)
Rotational constants (GHz): 0.541, 0.359, 0.262